# Tautomers, calculated (isolated molecules, 298.15 K, machine-learned potential, ±2 kJ/mol)

tautomer A,tautomer B,ΔH (A to B) (kJ/mol),ΔG (A to B) (kJ/mol)
CP(C)C(=O)CCC(=O)C(C)(C)C,CP(C)C(=O)CC=C(O)C(C)(C)C,41,43
CP(C)C(=O)CCC(=O)C(C)(C)C,CP(C)C(O)=CC=C(O)C(C)(C)C,67,69
CP(C)C(=O)CCC(=O)C(C)(C)C,CP(C)C(O)=CCC(=O)C(C)(C)C,34,37
CP(C)C(=O)CCC(=O)C1CO1,CP(C)C(=O)CCC(O)=C1CO1,95,93
CP(C)C(=O)CCC(=O)C1CO1,CP(C)C(O)=CC=C(O)C1CO1,60,63
CP(C)C(=O)CCC(=O)C1CO1,CP(C)C(O)=CCC(=O)C1CO1,41,43
CP(C)C(=O)CCC(=O)C1CO1,CP(C)C(=O)CC=C(O)C1CO1,39,40
CP(C)C(=O)CCC=O,CP(C)C(=O)CC=CO,47,46
CP(C)C(=O)CCC=O,CP(C)C(O)=CCC=O,39,41
CP(C)C(=O)CCC=O,CP(C)C(O)=CC=CO,58,60
CS(=O)(=O)C(=O)CCC(=O)[SiH3],CS(=O)(=O)C(O)=CCC(=O)[SiH3],33,32
CS(=O)(=O)C(=O)CCC(=O)[SiH3],CS(=O)(=O)C(O)=CC=C(O)[SiH3],30,35
CS(=O)(=O)C(=O)CCC(=O)[SiH3],CS(=O)(=O)C(=O)CC=C(O)[SiH3],14,17